A distorted molecule, computed positions (Å) and forces (eV/Å, ±0.009). Atoms in the order of the SMILES, hydrogens last

# C[S@@](=O)CC(=O)C(=O)O

Energy above the relaxed shape: 1.314 eV

C1: at (0.823, -1.928, -0.679); force (0.140, 0.866, 0.908)
S2: at (1.373, -0.169, -0.815); force (2.562, -2.336, 3.433)
O3: at (0.616, 0.540, -1.797); force (-2.444, 1.536, -2.053)
C4: at (0.822, 0.336, 0.900); force (-2.996, 4.627, -3.344)
C5: at (-0.720, 0.334, 0.940); force (-1.642, -4.944, -0.177)
O6: at (-1.347, -0.770, 1.160); force (2.238, 3.858, -0.436)
C7: at (-1.536, 1.517, 0.494); force (-2.288, 2.070, 7.210)
O8: at (-2.230, 2.089, 1.419); force (2.278, -2.412, -3.476)
O9: at (-1.359, 2.048, -0.628); force (-0.142, 1.254, -2.562)
H10: at (0.982, -2.252, -1.683); force (0.504, -0.716, -0.568)
H11: at (1.462, -2.455, 0.122); force (-1.166, 0.820, -1.413)
H12: at (-0.264, -1.936, -0.525); force (0.404, -0.178, 0.476)
H13: at (1.135, 1.418, 1.017); force (0.128, -1.323, -0.016)
H14: at (1.197, -0.293, 1.567); force (1.739, -2.644, 2.856)
H15: at (-0.762, 1.524, -1.168); force (0.685, -0.478, -0.839)